A relaxed molecule, calculated positions (Å). Atoms in no particular order

{"atoms": ["C", "H", "H", "C", "H", "N", "H", "H", "C", "H", "C", "C", "H", "C", "H", "H", "H", "C", "N", "H", "C", "N", "H", "H", "H", "H", "H", "C", "C", "C", "H", "C", "C", "C"],
 "positions": [[2.343, 0.751, 0.924], [-1.224, 2.01, 2.634], [-1.991, 3.044, 1.649], [1.093, 1.084, 0.416], [1.403, -1.728, 3.022], [0.809, -1.082, -3.947], [-0.211, 0.399, -4.939], [0.133, -2.221, -0.849], [-1.405, 0.754, 0.225], [1.666, -2.53, -2.766], [2.474, -0.27, 1.864], [-0.16, -0.167, -4.018], [1.018, 1.871, -0.324], [-0.061, 0.419, 0.822], [-2.633, 0.206, 1.91], [-1.834, 0.833, -3.125], [-3.396, 1.325, 0.804], [0.878, -1.79, -2.815], [-2.113, 2.193, 2.184], [4.501, -0.34, 1.835], [-1.919, -0.39, -0.671], [3.718, -0.573, 2.422], [-0.791, -1.143, 2.11], [3.795, -1.513, 2.772], [-1.277, 1.64, -0.406], [-2.908, -0.124, -1.05], [3.222, 1.286, 0.588], [1.323, -0.939, 2.285], [-2.45, 1.091, 1.296], [0.013, -1.62, -1.741], [-2.032, -1.29, -0.064], [-1.071, 0.076, -2.997], [0.08, -0.598, 1.768], [-0.994, -0.663, -1.82]]}

Bonds of each atom but hydrogen, with their lengths:
C1: C4 1.390, C11 1.394, H27 1.082
C4: C1 1.390, H13 1.083, C14 1.392
N6: C12 1.335, C18 1.337
C9: C14 1.508, C21 1.541, H25 1.095, C29 1.534
C11: C1 1.394, N22 1.397, C28 1.396
C12: N6 1.335, H7 1.082, C32 1.390
C14: C4 1.392, C9 1.508, C33 1.396
C18: N6 1.337, H10 1.082, C30 1.389
N19: H2 1.013, H3 1.013, C29 1.455
C21: C9 1.541, H26 1.092, H31 1.091, C34 1.500
N22: C11 1.397, H20 1.006, H24 1.006
C28: H5 1.083, C11 1.396, C33 1.389
C29: C9 1.534, H15 1.093, H17 1.092, N19 1.455
C30: H8 1.082, C18 1.389, C34 1.391
C32: C12 1.390, H16 1.082, C34 1.392
C33: C14 1.396, H23 1.083, C28 1.389
C34: C21 1.500, C30 1.391, C32 1.392

Aromatic bonds: C1:C4, C1:C11, C4:C14, N6:C12, N6:C18, C11:C28, C12:C32, C14:C33, C18:C30, C28:C33, C30:C34, C32:C34

SMILES: NC[C@H](Cc1ccncc1)c1ccc(N)cc1

Atoms in the order of the SMILES: N19, C29, C9, C21, C34, C32, C12, N6, C18, C30, C14, C4, C1, C11, N22, C28, C33